**Calculated conformers (gas phase, atoms numbered as in the SMILES, hydrogens last, ±0.1 kcal/mol)**

C=C(C)/C=C/C=C/C=C/CO:

conformer: shape | energy above the lowest (kcal/mol)
- 1: C1-C2-C4-C5 -180°; C4-C5-C6-C7 -180°; C6-C7-C8-C9 180°; C8-C9-C10-O11 -120°; C9-C10-O11-H25 55° | 0.00
- 2: C1-C2-C4-C5 180°; C4-C5-C6-C7 180°; C6-C7-C8-C9 -179°; C8-C9-C10-O11 8°; C9-C10-O11-H25 62° | 0.53
- 3: C1-C2-C4-C5 180°; C4-C5-C6-C7 180°; C6-C7-C8-C9 180°; C8-C9-C10-O11 0°; C9-C10-O11-H25 179° | 0.96
- 4: C1-C2-C4-C5 180°; C4-C5-C6-C7 180°; C6-C7-C8-C9 180°; C8-C9-C10-O11 113°; C9-C10-O11-H25 61° | 1.49
- 5: C1-C2-C4-C5 33°; C4-C5-C6-C7 -179°; C6-C7-C8-C9 -180°; C8-C9-C10-O11 -118°; C9-C10-O11-H25 55° | 3.17

C=C(C)/C=C/C=C\C=C/CO:

- 1: C1-C2-C4-C5 180°; C4-C5-C6-C7 180°; C6-C7-C8-C9 180°; C8-C9-C10-O11 120°; C9-C10-O11-H25 -55° | 0.00
- 2: C1-C2-C4-C5 179°; C4-C5-C6-C7 178°; C6-C7-C8-C9 178°; C8-C9-C10-O11 61°; C9-C10-O11-H25 43° | 1.00
- 3: C1-C2-C4-C5 180°; C4-C5-C6-C7 -177°; C6-C7-C8-C9 50°; C8-C9-C10-O11 132°; C9-C10-O11-H25 -61° | 1.66
- 4: C1-C2-C4-C5 178°; C4-C5-C6-C7 176°; C6-C7-C8-C9 -54°; C8-C9-C10-O11 122°; C9-C10-O11-H25 173° | 2.24
- 5: C1-C2-C4-C5 180°; C4-C5-C6-C7 -180°; C6-C7-C8-C9 180°; C8-C9-C10-O11 1°; C9-C10-O11-H25 -180° | 2.29

C=C(C)/C=C/C=C\C=C\CO:

- 1: C1-C2-C4-C5 -180°; C4-C5-C6-C7 -180°; C6-C7-C8-C9 -179°; C8-C9-C10-O11 7°; C9-C10-O11-H25 63° | 0.00
- 2: C1-C2-C4-C5 180°; C4-C5-C6-C7 180°; C6-C7-C8-C9 -180°; C8-C9-C10-O11 0°; C9-C10-O11-H25 -180° | 0.34
- 3: C1-C2-C4-C5 -180°; C4-C5-C6-C7 -180°; C6-C7-C8-C9 -179°; C8-C9-C10-O11 126°; C9-C10-O11-H25 170° | 0.88
- 4: C1-C2-C4-C5 180°; C4-C5-C6-C7 180°; C6-C7-C8-C9 -180°; C8-C9-C10-O11 -114°; C9-C10-O11-H25 -59° | 1.08
- 5: C1-C2-C4-C5 179°; C4-C5-C6-C7 176°; C6-C7-C8-C9 -40°; C8-C9-C10-O11 -118°; C9-C10-O11-H25 58° | 2.67

C#CC/C(O)=C\[C@H]1CO1:

- 1: C2-C3-C4-O5 39°; C3-C4-O5-H13 -22°; C4-C6-C7-C8 -99° | 0.00
- 2: C2-C3-C4-O5 -40°; C3-C4-O5-H13 23°; C4-C6-C7-C8 -101° | 0.07
- 3: C2-C3-C4-O5 78°; C3-C4-O5-H13 -176°; C4-C6-C7-C8 -138° | 1.53
- 4: C2-C3-C4-O5 -43°; C3-C4-O5-H13 25°; C4-C6-C7-C8 91° | 1.88
- 5: C2-C3-C4-O5 -80°; C3-C4-O5-H13 176°; C4-C6-C7-C8 90° | 2.02